Deprotonation enthalpies, computed (isolated molecules, 298.15 K, from a machine-learned potential, ±0.03 eV)

**COCC(C(=O)NCC(=O)OC)[N+](=O)[O-]**

ion formed: atom | deprotonation enthalpy (eV)
- COC[C-](C(=O)NCC(=O)OC)[N+](=O)[O-]: C | 14.249
- COCC(C(=O)[N-]CC(=O)OC)[N+](=O)[O-]: N | 14.830
- COCC(C(=O)N[CH-]C(=O)OC)[N+](=O)[O-]: C | 15.253

**COCC(C(=O)NCC(C)=O)S(C)(=O)=O**

- COC[C-](C(=O)NCC(C)=O)S(C)(=O)=O: C | 14.577
- COCC(C(=O)[N-]CC(C)=O)S(C)(=O)=O: N | 14.744
- COCC(C(=O)N[CH-]C(C)=O)S(C)(=O)=O: C | 15.063
- [CH2-]C(=O)CNC(=O)C(COC)S(C)(=O)=O: C | 15.252
- [CH2-]S(=O)(=O)C(COC)C(=O)NCC(C)=O: C | 15.301

**COCC(C(=O)NCN(C)C)C(F)(F)F**

- COCC(C(=O)[N-]CN(C)C)C(F)(F)F: N | 15.074
- COC[C-](C(=O)NCN(C)C)C(F)(F)F: C | 15.218

**COCC(Cc1ccccc1)C(=O)NCCl**

- COCC(Cc1ccccc1)C(=O)[N-]CCl: N | 14.990
- COC[C-](Cc1ccccc1)C(=O)NCCl: C | 15.415

**COCNC(=O)C(C)CN**

- COC[N-]C(=O)C(C)CN: N | 15.343
- COCNC(=O)[C-](C)CN: C | 16.163

**COCNC(=O)C(CCN)c1ccccc1**

- COC[N-]C(=O)C(CCN)c1ccccc1: N | 15.233
- COCNC(=O)[C-](CCN)c1ccccc1: C | 15.560